Calculated isomers (gas phase, 298.15 K)

C6H7N3O (±0.8 kJ/mol)

isomer	enthalpy above the lowest of these (kJ/mol)
O/N=C\Cc1ccncn1	0.0
O/N=C/Cc1ccncn1	0.7

C13H14ClNO4 (±3 kJ/mol)

isomer	enthalpy above the lowest of these (kJ/mol)
C#CN1C[C@@H](OC(=O)C2(Cl)CC2)[C@@](C=C)(C(=O)O)C1	0.0
O=C[C@@]1(Cl)C[C@@H](COc2ccccc2)C[C@@H]1[N+](=O)[O-]	11.2